**Calculated bond dissociation enthalpy by substituent (gas phase, 298.15 K, ±2 kJ/mol)**

| substituent | molecule | product | bond dissociation enthalpy (kJ/mol) |
| --- | --- | --- | --- |
| isopropyl | COC(=O)CNC(=O)NCC(C)C | [CH2]C(=O)OC + CC(C)CNC([NH])=O | 361.1 |
| hydroxymethyl | COC(=O)CNC(=O)NCCO | [CH2]C(=O)OC + [NH]C(=O)NCCO | 363.2 |
| methylthio | COC(=O)CNC(=O)NCSC | [CH2]C(=O)OC + CSCNC([NH])=O | 367.7 |
| methoxy | COCNC(=O)NCC(=O)OC | COCNC([NH])=O + [CH2]C(=O)OC | 368.9 |
| acetamido | COC(=O)CNC(=O)NCNC(C)=O | [CH2]C(=O)OC + CC(=O)NCNC([NH])=O | 370.1 |

| substituent | molecule | product | bond dissociation enthalpy (kJ/mol) |
| --- | --- | --- | --- |
| cyclopropyl | cyclopropylbenzene, c1ccc(C2CC2)cc1 | [c]1cccc(C2CC2)c1 + [H] | 470.3 |
| bromo | bromobenzene, Brc1ccccc1 | Brc1c[c]ccc1 + [H] | 471.9 |
| ethynyl | ethynylbenzene, C#Cc1ccccc1 | C#Cc1c[c]ccc1 + [H] | 472.2 |
| cyano | benzonitrile, N#Cc1ccccc1 | N#Cc1c[c]ccc1 + [H] | 474.4 |
| nitro | nitrobenzene, O=[N+]([O-])c1ccccc1 | O=[N+]([O-])c1c[c]ccc1 + [H] | 475.0 |

| substituent | molecule | product | bond dissociation enthalpy (kJ/mol) |
| --- | --- | --- | --- |
| dimethylamino | CN(C)c1ccc2ccc(C(N)=O)cc2n1 | CN(C)c1ccc2c[c]c(C(N)=O)cc2n1 + [H] | 469.3 |
| cyclopropyl | NC(=O)c1ccc2ccc(C3CC3)nc2c1 | NC(=O)c1[c]cc2ccc(C3CC3)nc2c1 + [H] | 469.4 |
| carboxy | NC(=O)c1ccc2ccc(C(=O)O)nc2c1 | NC(=O)c1[c]cc2ccc(C(=O)O)nc2c1 + [H] | 469.5 |
| tert-butyl | CC(C)(C)c1ccc2ccc(C(N)=O)cc2n1 | CC(C)(C)c1ccc2c[c]c(C(N)=O)cc2n1 + [H] | 469.5 |
| methoxycarbonyl | COC(=O)c1ccc2ccc(C(N)=O)cc2n1 | COC(=O)c1ccc2c[c]c(C(N)=O)cc2n1 + [H] | 470.2 |